Conformers (calculated, gas phase, atoms numbered as in the SMILES, hydrogens last, from a machine-learned potential, ±0.1 kcal/mol)

FC(F)(F)N1[C@H](S)C[C@H]2CCCCS[C@H]21

conformer	shape	energy above the lowest (kcal/mol)
1	F1-C2-N5-C6 171°; N5-C6-S7-H17 60°	0.00
2	F1-C2-N5-C6 173°; N5-C6-S7-H17 -68°	1.32
3	F1-C2-N5-C6 -157°; N5-C6-S7-H17 67°	2.65
4	F1-C2-N5-C6 82°; N5-C6-S7-H17 -64°	3.81
5	F1-C2-N5-C6 -161°; N5-C6-S7-H17 174°	4.15

FC(F)(F)N1[C@H]2SCCCC[C@H]2C[C@H]1S

conformer	shape	energy above the lowest (kcal/mol)
1	F1-C2-N5-C6 -178°; C13-C14-S15-H29 52°	0.00
2	F1-C2-N5-C6 -178°; C13-C14-S15-H29 -63°	1.33
3	F1-C2-N5-C6 57°; C13-C14-S15-H29 -177°	2.32

C=Cc1cccc(-c2ccc([N+](=O)[O-])cc2)c1

conformer	shape	energy above the lowest (kcal/mol)
1	C1-C2-C3-C4 -168°; C6-C7-C8-C9 -141°; C10-C11-N12-O13 179°	0.00
2	C1-C2-C3-C4 8°; C6-C7-C8-C9 -142°; C10-C11-N12-O13 180°	0.01

C=CC(=O)/C=C\[C@H](O)C#N

conformer	shape	energy above the lowest (kcal/mol)
1	C1-C2-C3-O4 -170°; C2-C3-C5-C6 -156°; C5-C6-C7-O8 -78°; C6-C7-O8-H17 72°; hydrogen bond O8-H···O4 1.99 Å	0.00
2	C1-C2-C3-O4 1°; C2-C3-C5-C6 -161°; C5-C6-C7-O8 -73°; C6-C7-O8-H17 73°; hydrogen bond O8-H···O4 1.95 Å	0.02
3	C1-C2-C3-O4 169°; C2-C3-C5-C6 151°; C5-C6-C7-O8 68°; C6-C7-O8-H17 -62°; hydrogen bond O8-H···O4 1.86 Å	0.06
4	C1-C2-C3-O4 4°; C2-C3-C5-C6 158°; C5-C6-C7-O8 63°; C6-C7-O8-H17 -63°; hydrogen bond O8-H···O4 1.83 Å	0.08

COC[Si](C)(C)c1cc(C(F)F)c2ccccc2c1

conformer	shape	energy above the lowest (kcal/mol)
1	C1-O2-C3-Si4 -179°; O2-C3-Si4-C5 -54°; C3-Si4-C7-C8 -52°; C8-C9-C10-F11 -121°	0.00
2	C1-O2-C3-Si4 178°; O2-C3-Si4-C5 176°; C3-Si4-C7-C8 -126°; C8-C9-C10-F11 -121°	0.58
3	C1-O2-C3-Si4 179°; O2-C3-Si4-C5 60°; C3-Si4-C7-C8 -84°; C8-C9-C10-F11 -121°	0.61
4	C1-O2-C3-Si4 -179°; O2-C3-Si4-C5 -54°; C3-Si4-C7-C8 -56°; C8-C9-C10-F11 4°	0.76
5	C1-O2-C3-Si4 -180°; O2-C3-Si4-C5 59°; C3-Si4-C7-C8 -172°; C8-C9-C10-F11 4°	1.43

C1CCN[C@H]2CCCS[C@H]2CC1

conformer	shape	energy above the lowest (kcal/mol)
1	N4 on C5 equatorial; C11 on C10 axial	0.00
2	N4 on C5 axial; C11 on C10 equatorial	1.53
3	differs in other angles	3.81
4	differs in other angles	5.09
5	differs in other angles	6.30